Tautomers (calculated, isolated molecules, 298.15 K, ±0.5 kcal/mol):

tautomer A: tautomer B | ΔH (A to B) (kcal/mol) | ΔG (A to B) (kcal/mol)
CC(O)=Nc1cc(=O)[nH]cn1: CC(=O)Nc1cc(O)ncn1 | -8.7 | -9.4
C=C(O)NC1=NC=NC(=O)C1: CC(=O)Nc1cc(O)ncn1 | -37.8 | -38.3
CC(=O)NC1=NC=NC(=O)C1: CC(=O)Nc1cc(O)ncn1 | -21.3 | -20.6
C=C(O)N=c1cc(O)nc[nH]1: CC(=O)Nc1cc(O)ncn1 | -34.9 | -35.6
COC=C(O)N(C)CCN: COCC(=O)N(C)CCN | -23.2 | -24.3
CS(=O)(=O)CC=CC(O)=CC(=O)O: CS(=O)(=O)CC=CC(=O)CC(=O)O | 3.1 | 2.4
CS(=O)(=O)CC=CC(=O)C=C(O)O: CS(=O)(=O)CC=CC(=O)CC(=O)O | -4.2 | -5.4
N#Cc1ccc(C=C(O)OCS)cc1: N#Cc1ccc(CC(=O)OCS)cc1 | -21.7 | -21.6
C=CC1=CNC(=CC)C=N1: C=Cc1cnc(CC)cn1 | -18.9 | -18.6
C#CC1C=C(O)N(O)CC1: C#CC1CCN(O)C(=O)C1 | -22.9 | -22.9
COC(=O)N=C(S)NOC(F)(F)F: COC(=O)NC(=S)NOC(F)(F)F | -10.1 | -10.1
COC(O)=NC(=S)NOC(F)(F)F: COC(=O)NC(=S)NOC(F)(F)F | -10.2 | -10.8
COC(O)=NC(S)=NOC(F)(F)F: COC(=O)NC(=S)NOC(F)(F)F | -10.5 | -10.6
COC(=O)NC(S)=NOC(F)(F)F: COC(=O)NC(=S)NOC(F)(F)F | -0.7 | -0.3
CC(C)OC(O)=CC(F)(F)F: CC(C)OC(=O)CC(F)(F)F | -22.9 | -23.2
CN(C)CN=C(O)c1cccc(C2CC2)c1: CN(C)CNC(=O)c1cccc(C2CC2)c1 | -8.0 | -8.8
C=Cc1cccc(C(O)C=O)c1: C=Cc1cccc(C(=O)CO)c1 | -5.7 | -5.7
C=Cc1cccc(C(O)=CO)c1: C=Cc1cccc(C(=O)CO)c1 | -10.3 | -9.9
O=C1CC=c2ccc(-c3ccccc3)cc2=N1: Oc1ccc2ccc(-c3ccccc3)cc2n1 | -34.8 | -34.0
O=c1ccc2ccc(-c3ccccc3)cc2[nH]1: Oc1ccc2ccc(-c3ccccc3)cc2n1 | 2.9 | 3.1
C=C(O)COC(O)=C(O)F: CC(=O)COC(=O)C(O)F | -43.5 | -44.3
C=C(O)COC(O)C(=O)F: CC(=O)COC(=O)C(O)F | -17.3 | -17.8
CC(O)=COC(O)=C(O)F: CC(=O)COC(=O)C(O)F | -42.3 | -42.3
CC(O)=COC(=O)C(O)F: CC(=O)COC(=O)C(O)F | -8.9 | -9.3